Acidities of O=CCC(=O)Nc1cccc(CO)c1, computed (isolated molecules, 298.15 K, machine-learned potential, ±0.6 kcal/mol)

ion formed,atom,deprotonation enthalpy (kcal/mol)
O=C[CH-]C(=O)Nc1cccc(CO)c1,C,327.1
O=CCC(=O)[N-]c1cccc(CO)c1,N,338.3
O=CCC(=O)Nc1cccc(C[O-])c1,O,363.3